## Calculated bond lengths and angles of CC(=O)[C@@H]1C[C@@H]1/C=C/CN (gas phase, atoms numbered as in the SMILES, hydrogens last)

bond,length (Å)
C1-C2,1.506
C2=O3,1.215
C2-C4,1.486
C4-C5,1.502
C5-C6,1.493
C6-C7,1.474
C7=C8,1.334
C8-C9,1.505
C9-N10,1.453
C6-C4,1.539

angle,value (degrees)
C1-C2-O3,121.9
C1-C2-C4,115.9
O3-C2-C4,122.3
C2-C4-C5,119.0
C2-C4-C6,118.7
C5-C4-C6,58.8
C4-C5-C6,61.8
C5-C6-C7,120.7
C5-C6-C4,59.4
C7-C6-C4,121.0
C6-C7-C8,123.2
C7-C8-C9,125.2
C8-C9-N10,117.5